## Geometry and vibrations, computed (gas phase, Å, at the energy minimum)

### C[C@H]1CN[C@H](CCF)[C@@H](/C=N/O)C1, C9H17FN2O

30
C9H17FN2O
N -2.0013 -1.4930 -2.0727
H -1.6621 -1.4952 1.2682
C -0.9509 -1.4627 -1.3544
H 0.1889 0.4061 -2.7442
H 2.2684 2.2937 -1.5671
H 0.0700 -1.7409 1.0978
C -0.3212 -0.5597 3.5090
C -0.4392 0.0678 2.1293
H 0.4975 -1.2809 3.5321
C -0.7208 -0.9820 1.0611
H -0.1894 -2.2349 -1.4636
H -1.2363 -1.0845 3.7827
O -1.9775 -2.6029 -2.9348
H -0.2078 1.9212 -1.9519
H 0.0754 2.1204 0.3815
H 1.0116 1.6351 2.4771
H -2.8063 -2.5139 -3.4099
C 1.8653 1.6602 -2.3541
H 1.6833 0.1535 1.8110
F 2.7615 0.6095 -2.5426
C 0.8272 0.8341 1.7597
H -0.1240 0.1954 4.2704
H -1.6116 0.3059 -0.4261
H 1.3690 -0.2930 -0.5909
C 0.5316 0.4142 -0.6129
C -0.7613 -0.3788 -0.3475
N 0.7987 1.4092 0.4208
C 0.5177 1.1012 -1.9709
H 1.8144 2.2128 -3.2911
H -1.2710 0.7821 2.1342

Harmonic vibrations (cm^-1): 41, 61, 66, 92, 128, 163, 180, 225, 247, 259, 279, 302, 333, 396, 404, 409, 430, 452, 509, 546, 577, 652, 760, 828, 868, 882, 900, 938, 958, 964, 970, 1005, 1015, 1059, 1079, 1097, 1114, 1136, 1150, 1166, 1176, 1187, 1211, 1237, 1263, 1282, 1287, 1318, 1328, 1337, 1347, 1357, 1382, 1396, 1407, 1411, 1414, 1429, 1445, 1468, 1485, 1496, 1502, 1506, 1508, 1518, 1701, 2996, 3005, 3010, 3019, 3026, 3028, 3037, 3068, 3070, 3079, 3093, 3099, 3102, 3110, 3132, 3481, 3844
Zero-point energy: 689.2 kJ/mol
Entropy at 298.15 K (vibrations below 60 cm^-1 counted as 60): 488.7 J/(mol K)
Rotational constants (GHz): 0.728, 0.598, 0.358

### O=Cc1cccc(Cc2ccco2)c1, C12H10O2

24
C12H10O2
C 0.7719 -0.7339 1.4458
H 1.2554 0.6355 -1.3891
H 0.6803 -2.1227 -4.6684
O -2.7140 2.8942 1.5813
H 2.0268 0.1509 -3.9840
H -1.7540 -1.4528 -0.6867
C 0.2964 1.2622 2.6968
C 1.3503 -0.4269 -3.3806
C -0.3646 -0.5349 0.6549
C -0.6865 -1.4889 -0.4622
C -1.1641 0.5724 0.8986
C 1.1034 0.1544 2.4600
H -2.0516 0.7599 0.3084
C -0.8371 1.4688 1.9175
H -0.4604 -2.5131 -0.1583
C 0.7018 -1.5518 -3.7593
H 1.9827 -0.0182 3.0637
C 0.0881 -1.1683 -1.6940
C 0.9494 -0.1744 -2.0267
H 1.3999 -1.5955 1.2583
H 0.5398 1.9614 3.4866
O -0.0750 -2.0220 -2.7433
H -1.3432 3.3015 2.9968
C -1.6958 2.6419 2.1837

Harmonic vibrations (cm^-1): 15, 36, 67, 111, 168, 205, 224, 251, 303, 347, 441, 446, 514, 608, 609, 629, 658, 694, 725, 745, 773, 815, 818, 876, 899, 931, 933, 936, 960, 987, 1000, 1017, 1021, 1029, 1103, 1111, 1163, 1169, 1184, 1197, 1225, 1255, 1270, 1322, 1348, 1356, 1418, 1428, 1484, 1491, 1521, 1552, 1638, 1640, 1656, 1756, 2931, 3039, 3080, 3174, 3179, 3189, 3205, 3261, 3272, 3294
Zero-point energy: 494.7 kJ/mol
Entropy at 298.15 K (vibrations below 60 cm^-1 counted as 60): 451.1 J/(mol K)
Rotational constants (GHz): 1.406, 0.365, 0.331

### CC(C)[C@H]1CC[C@H](N)[C@@H](C#N)C1, C10H18N2

30
C10H18N2
C 0.4623 -2.1389 -0.7766
H -2.0946 1.1782 2.3514
H -1.7495 -0.8077 0.2866
C -0.2054 3.0713 0.1662
C -0.0895 0.5479 0.4239
H -0.5756 1.9977 2.7205
H -1.8306 1.6951 -0.0460
C -0.8227 -0.7201 0.8643
C 1.6544 -1.0135 -2.6015
H 0.9207 -1.9229 1.2910
N 1.9598 -1.1454 -3.7096
H -1.1095 -0.6477 1.9120
C 0.3853 0.3855 -1.0202
H -0.5335 -2.8573 0.9783
C 0.0240 -1.9712 0.6671
H 2.1283 -0.8234 -0.5923
H -0.4347 -2.2088 -1.4085
N 1.3374 -3.2964 -0.8974
H 0.8666 -4.1256 -0.5597
H 0.7298 3.1704 0.7219
H 1.5764 -3.4663 -1.8670
H 0.0302 3.0766 -0.8958
C -0.9496 1.8095 0.5964
H -1.9646 2.9185 2.1492
C -1.4271 1.9774 2.0366
C 1.2253 -0.8826 -1.2061
H 0.7980 0.6649 1.0614
H -0.8080 3.9554 0.3720
H -0.4833 0.3379 -1.6843
H 0.9798 1.2414 -1.3335

Harmonic vibrations (cm^-1): 42, 78, 103, 121, 176, 213, 232, 244, 258, 282, 314, 320, 372, 403, 406, 444, 452, 487, 541, 559, 608, 788, 840, 860, 878, 906, 923, 930, 971, 984, 988, 1022, 1059, 1081, 1093, 1117, 1132, 1147, 1169, 1190, 1199, 1245, 1254, 1282, 1295, 1312, 1323, 1344, 1354, 1358, 1376, 1384, 1402, 1407, 1409, 1424, 1429, 1488, 1494, 1495, 1503, 1507, 1512, 1527, 1662, 2286, 2960, 2978, 3004, 3014, 3028, 3029, 3029, 3032, 3050, 3075, 3098, 3100, 3105, 3108, 3126, 3128, 3496, 3582
Zero-point energy: 711.5 kJ/mol
Entropy at 298.15 K (vibrations below 60 cm^-1 counted as 60): 461.6 J/(mol K)
Rotational constants (GHz): 1.553, 0.568, 0.434

### CC(C)[C@H]1CC[C@@H](N)[C@H](C#N)C1, C10H18N2

30
C10H18N2
H 0.2966 -0.9896 1.5873
H 2.4668 0.5218 2.6606
H -0.6305 1.9226 1.5617
C -2.2678 -1.9973 -0.2115
H 1.6582 2.5912 1.5489
C -1.0369 -1.5688 -2.3281
C 0.8854 0.1950 -0.8434
H -1.4314 -2.5217 -2.6804
H -2.6044 -2.9280 -0.6678
H 3.4001 0.9734 1.4109
N 2.4824 0.6232 1.6541
H 2.3918 1.7291 -0.6956
C -0.4696 -0.2080 -0.2608
H -1.3593 -0.4109 1.7006
H 1.6266 -0.5610 -0.5783
H 0.8407 0.2568 -1.9292
H -2.2152 -2.1578 0.8630
C -0.9280 -1.5698 -0.8051
C 0.0992 1.1470 1.8061
H 0.1694 1.1154 2.8959
H -0.0782 -1.4113 -2.8177
C 1.4466 1.5636 1.2329
H -0.1725 -2.3090 -0.5139
H -1.2138 0.5387 -0.5696
H -3.0288 -1.2380 -0.4045
C -0.3837 -0.1960 1.2670
C 1.3888 1.5408 -0.3043
N -0.1515 3.4942 -1.1394
H -1.7192 -0.7833 -2.6601
C 0.5378 2.6377 -0.7793

Harmonic vibrations (cm^-1): 39, 67, 104, 143, 182, 194, 222, 243, 251, 260, 334, 359, 369, 392, 406, 430, 467, 492, 552, 596, 702, 799, 802, 857, 878, 896, 904, 929, 961, 975, 979, 990, 1055, 1068, 1078, 1105, 1119, 1150, 1167, 1186, 1200, 1231, 1245, 1279, 1305, 1319, 1326, 1344, 1356, 1376, 1390, 1398, 1402, 1406, 1419, 1422, 1424, 1481, 1491, 1494, 1499, 1506, 1512, 1526, 1658, 2287, 2984, 2992, 3005, 3029, 3032, 3032, 3037, 3043, 3058, 3075, 3098, 3099, 3104, 3110, 3125, 3127, 3500, 3585
Zero-point energy: 712.0 kJ/mol
Entropy at 298.15 K (vibrations below 60 cm^-1 counted as 60): 460.6 J/(mol K)
Rotational constants (GHz): 1.279, 0.665, 0.554

### CCOc1cc(C(F)(F)F)c2cnccc2c1, C12H10F3NO

27
C12H10F3NO
H 0.6532 -1.3378 -2.0386
F 3.7598 0.4926 -1.5114
C 2.8065 1.0499 1.3126
H -3.1774 0.3712 -0.7715
H -0.6106 1.8315 2.7885
H -5.0003 -1.2145 -1.3886
H -3.8811 -0.9929 -2.7387
C -3.9812 -1.3872 -1.7300
C 3.0790 -0.6065 -1.1592
C 0.6110 -0.7331 -1.1458
C 1.7460 -0.2654 -0.5522
C 1.6764 0.5288 0.6324
F 2.9573 -1.3581 -2.2548
C -0.6652 -0.4379 -0.5992
C 1.5088 2.0346 2.9112
H 1.4898 2.6296 3.8141
C 0.3448 1.5913 2.3427
C -0.7741 0.3213 0.5372
C 0.3992 0.8116 1.1663
F 3.8526 -1.2862 -0.3017
C -3.0092 -0.7083 -0.7995
H -3.8002 -2.4592 -1.7558
H -3.0967 -1.0980 0.2178
H 3.8004 0.8574 0.9326
H -1.7323 0.5582 0.9740
N 2.7412 1.7738 2.4086
O -1.6976 -0.9668 -1.2909

Harmonic vibrations (cm^-1): 46, 64, 88, 114, 119, 138, 160, 197, 254, 277, 298, 301, 332, 333, 373, 425, 488, 525, 529, 542, 558, 642, 649, 667, 691, 724, 780, 793, 821, 840, 878, 883, 910, 918, 949, 981, 993, 1016, 1073, 1088, 1149, 1178, 1179, 1190, 1190, 1208, 1234, 1264, 1292, 1312, 1335, 1376, 1401, 1409, 1434, 1455, 1469, 1493, 1494, 1510, 1531, 1532, 1634, 1640, 1677, 3019, 3055, 3064, 3137, 3144, 3180, 3195, 3198, 3214, 3226
Zero-point energy: 529.2 kJ/mol
Entropy at 298.15 K (vibrations below 60 cm^-1 counted as 60): 500.2 J/(mol K)
Rotational constants (GHz): 0.606, 0.350, 0.231